## Geometry, computed (isolated molecules, Å, at the energy minimum)

### FC(F)(F)c1ccc(-c2ccncn2)cc1, C11H7F3N2

23
FC(F)(F)c1ccc(-c2ccncn2)cc1
F -0.166 4.670 -0.403
C 0.725 3.850 -0.981
F 0.637 4.050 -2.300
F 1.936 4.261 -0.593
C 0.476 2.418 -0.612
C 1.016 1.906 0.564
C 0.755 0.594 0.927
C -0.038 -0.220 0.115
C -0.290 -1.623 0.514
C -0.666 -2.605 -0.401
C -0.888 -3.881 0.090
N -0.746 -4.190 1.381
C -0.365 -3.184 2.166
N -0.130 -1.924 1.809
C -0.578 0.308 -1.058
C -0.327 1.623 -1.422
H 1.640 2.530 1.187
H 1.161 0.183 1.839
H -0.766 -2.396 -1.455
H -1.184 -4.685 -0.570
H -0.235 -3.415 3.215
H -1.216 -0.298 -1.685
H -0.749 2.028 -2.329

Rotational constants (GHz): 1.972, 0.216, 0.202

### FC(F)(F)c1ccnc(Br)n1, C5H2BrF3N2

13
FC(F)(F)c1ccnc(Br)n1
F 2.765 0.300 -0.150
C 1.712 0.981 0.288
F 1.700 2.163 -0.323
F 1.879 1.200 1.595
C 0.425 0.227 0.029
C -0.479 -0.043 1.039
C -1.624 -0.730 0.654
N -1.843 -1.113 -0.604
C -0.891 -0.791 -1.471
Br -1.180 -1.328 -3.249
N 0.236 -0.139 -1.237
H -0.308 0.260 2.059
H -2.393 -0.986 1.371

Rotational constants (GHz): 1.678, 0.412, 0.351